# Bonds broken and formed, calculated (isolated molecules, 298.15 K, bond dissociation enthalpies in kcal/mol, from a machine-learned potential, ±0.5 kcal/mol)

CCN1CCN(Cl)CC1 + C (methane) → CCN1CCN(C)CC1 + Cl (hydrogen chloride); broken N-Cl in CCN1CCN(Cl)CC1 59.4, C-H in C (methane) 104.7; formed N-C in CCN1CCN(C)CC1 80.8, Cl-H in Cl (hydrogen chloride) 103.0; ΔH 164.1 - 183.8 = -19.7 kcal/mol